Bonds broken and formed, computed (isolated molecules, 298.15 K, bond dissociation enthalpies in kJ/mol, ±3 kJ/mol):

Oc1nc2ccc(Cc3ccccc3)cc2[nH]1 + O (water) → OCc1ccc2nc(O)[nH]c2c1 + c1ccccc1 (benzene); broken C-C in Oc1nc2ccc(Cc3ccccc3)cc2[nH]1 377.1, O-H in O (water) 496.4; formed C-O in OCc1ccc2nc(O)[nH]c2c1 340.0, C-H in c1ccccc1 (benzene) 471.0; ΔH 873.5 - 811.0 = 62.5 kJ/mol